Electron affinities of radicals (calculated, gas phase, 298.15 K, ±1.9 kJ/mol)

radical: anion, electron affinity (kJ/mol)
[CH2]S(=O)(=O)N1CC1Cl: [CH2-]S(=O)(=O)N1CC1Cl, 258.3